Conformers (computed, gas phase, atoms numbered as in the SMILES, hydrogens last, machine-learned potential, ±0.1 kcal/mol)

NC(=O)/C=C/C=N/c1cccs1

{"conformer": "1", "shape": "H13-N1-C2-O3 -3°; N1-C2-C4-C5 -180°; C4-C5-C6-N7 -180°; C6-N7-C8-C9 -179°", "delta_e_kcal_per_mol": 0.00}
{"conformer": "2", "shape": "H13-N1-C2-O3 -9°; N1-C2-C4-C5 19°; C4-C5-C6-N7 180°; C6-N7-C8-C9 -180°", "delta_e_kcal_per_mol": 0.74}
{"conformer": "3", "shape": "H13-N1-C2-O3 -175°; N1-C2-C4-C5 179°; C4-C5-C6-N7 3°; C6-N7-C8-C9 29°", "delta_e_kcal_per_mol": 3.28}
{"conformer": "4", "shape": "H13-N1-C2-O3 158°; N1-C2-C4-C5 -23°; C4-C5-C6-N7 -4°; C6-N7-C8-C9 180°", "delta_e_kcal_per_mol": 3.73}
{"conformer": "5", "shape": "H13-N1-C2-O3 -157°; N1-C2-C4-C5 25°; C4-C5-C6-N7 -2°; C6-N7-C8-C9 -28°", "delta_e_kcal_per_mol": 5.61}

NC(=O)/C=C\C=N/c1cccs1

{"conformer": "1", "shape": "H13-N1-C2-O3 171°; N1-C2-C4-C5 170°; C4-C5-C6-N7 166°; C6-N7-C8-C9 -45°", "delta_e_kcal_per_mol": 0.00}
{"conformer": "2", "shape": "H13-N1-C2-O3 -9°; N1-C2-C4-C5 38°; C4-C5-C6-N7 -166°; C6-N7-C8-C9 44°", "delta_e_kcal_per_mol": 1.40}

C#CCC1=C[C@H](C(C)=O)C1

{"conformer": "1", "shape": "C2-C3-C4-C5 -123°; C5-C6-C7-C8 81°", "delta_e_kcal_per_mol": 0.00}
{"conformer": "2", "shape": "C2-C3-C4-C5 122°; C5-C6-C7-C8 -63°", "delta_e_kcal_per_mol": 0.09}
{"conformer": "3", "shape": "C2-C3-C4-C5 127°; C5-C6-C7-C8 66°", "delta_e_kcal_per_mol": 0.38}
{"conformer": "4", "shape": "C2-C3-C4-C5 -124°; C5-C6-C7-C8 -118°", "delta_e_kcal_per_mol": 1.75}

O=C=C(C[C@H]1CO1)c1ccccc1

{"conformer": "1", "shape": "C2-C3-C4-C5 -94°; C3-C4-C5-C6 -12°; C2-C3-C8-C9 171°", "delta_e_kcal_per_mol": 0.00}
{"conformer": "2", "shape": "C2-C3-C4-C5 -109°; C3-C4-C5-C6 100°; C2-C3-C8-C9 10°", "delta_e_kcal_per_mol": 0.70}
{"conformer": "3", "shape": "C2-C3-C4-C5 103°; C3-C4-C5-C6 -149°; C2-C3-C8-C9 175°", "delta_e_kcal_per_mol": 0.83}
{"conformer": "4", "shape": "C2-C3-C4-C5 -11°; C3-C4-C5-C6 89°; C2-C3-C8-C9 -171°", "delta_e_kcal_per_mol": 0.84}

CC(=O)[C@H](O)CC(=O)CCF

{"conformer": "1", "shape": "C1-C2-C4-O5 177°; C2-C4-O5-H16 8°; C2-C4-C6-C7 62°; C4-C6-C7-O8 -70°; C6-C7-C9-C10 -178°; hydrogen bond O5-H···O3 1.96 Å", "delta_e_kcal_per_mol": 0.00}
{"conformer": "2", "shape": "C1-C2-C4-O5 178°; C2-C4-O5-H16 4°; C2-C4-C6-C7 -86°; C4-C6-C7-O8 -7°; C6-C7-C9-C10 -109°; hydrogen bond O5-H···O3 1.96 Å", "delta_e_kcal_per_mol": 0.55}
{"conformer": "3", "shape": "C1-C2-C4-O5 -22°; C2-C4-O5-H16 172°; C2-C4-C6-C7 -176°; C4-C6-C7-O8 -4°; C6-C7-C9-C10 -118°; hydrogen bond O5-H···O8 2.11 Å", "delta_e_kcal_per_mol": 0.85}
{"conformer": "4", "shape": "C1-C2-C4-O5 178°; C2-C4-O5-H16 2°; C2-C4-C6-C7 58°; C4-C6-C7-O8 -61°; C6-C7-C9-C10 -71°; hydrogen bond O5-H···O3 1.97 Å", "delta_e_kcal_per_mol": 1.82}
{"conformer": "5", "shape": "C1-C2-C4-O5 180°; C2-C4-O5-H16 1°; C2-C4-C6-C7 172°; C4-C6-C7-O8 -141°; C6-C7-C9-C10 174°; hydrogen bond O5-H···O3 1.98 Å", "delta_e_kcal_per_mol": 1.82}

O=CN1CCO[C@H](O)C1

{"conformer": "1", "shape": "O1-C2-N3-C4 -9°; O6-C7-O8-H16 57°", "delta_e_kcal_per_mol": 0.00}
{"conformer": "2", "shape": "O1-C2-N3-C4 2°; O6-C7-O8-H16 53°", "delta_e_kcal_per_mol": 0.66}
{"conformer": "3", "shape": "O1-C2-N3-C4 153°; O6-C7-O8-H16 -125°; hydrogen bond O8-H···O1 2.18 Å", "delta_e_kcal_per_mol": 0.92}
{"conformer": "4", "shape": "O1-C2-N3-C4 6°; O6-C7-O8-H16 -83°", "delta_e_kcal_per_mol": 1.52}